Computed reaction energies (gas phase, 298.15 K, from a machine-learned potential, ±0.9 kcal/mol)

reaction: type, reaction enthalpy (kcal/mol), ΔG (kcal/mol)
- COc1ccc(CSSCCC(=O)O)cc1 + CO → COC(=O)CCSSCc1ccc(OC)cc1 + O: esterification with methanol, -5.4, -3.9
- COc1ccc(CSSCCC(=O)O)cc1 + ClCl → COc1ccc(CSSC(Cl)CC(=O)O)cc1 + Cl: chlorination of a saturated carbon, -26.9, -25.6
- COc1ccc(CSSCCC(=O)O)cc1 + ClCl → O=C(O)CCSSCc1ccc(OCCl)cc1 + Cl: chlorination of a saturated carbon, -30.6, -29.2
- COc1ccc(CSSCCC(=O)O)cc1 + C → COc1ccc(C)cc1 + CSSCCC(=O)O: exchange of groups with methane, 6.6, 2.5
- COc1ccc(CSSCCC(=O)O)cc1 → CCSSCc1ccc(OC)cc1 + O=C=O: loss of carbon dioxide, -6.3, -17.7
- COc1ccc(CSSCCC(=O)O)cc1 + O[N+](=O)[O-] → COc1ccc(CSSCCC(=O)O)cc1[N+](=O)[O-] + O: nitration of the aromatic ring with nitric acid, -25.2, -22.8
- COc1ccc(CSSCCC(=O)O)cc1 + C → CCC(=O)O + COc1ccc(CSSC)cc1: exchange of groups with methane, 4.3, 0.7
- COc1ccc(CSSCCC(=O)O)cc1 + O[N+](=O)[O-] → COc1ccc(CSSCCC(=O)O)c([N+](=O)[O-])c1 + O: nitration of the aromatic ring with nitric acid, -27.8, -26.0